## Computed enthalpies of homolysis (gas phase, 298.15 K, some bonds left out, machine-learned potential, ±0.03 eV)

### O=C(Nc1ncon1)C(F)(CO)Cc1cnncn1

bond	radicals formed	enthalpy of homolysis (eV)
C-N	O=[C]C(F)(CO)Cc1cnncn1 + [NH]c1ncon1	3.895
C-N	[NH]C(=O)C(F)(CO)Cc1cnncn1 + [c]1ncon1	5.188
C-C	O=[C]Nc1ncon1 + OC[C](F)Cc1cnncn1	3.842
C-F	O=C(Nc1ncon1)[C](CO)Cc1cnncn1 + [F]	4.669
C-C	O=C(Nc1ncon1)[C](F)Cc1cnncn1 + [CH2]O	3.646
C-O	[CH2]C(F)(Cc1cnncn1)C(=O)Nc1ncon1 + [OH]	4.196
C-C	O=C(Nc1ncon1)[C](F)CO + [CH2]c1cnncn1	3.322
C-C	[CH2]C(F)(CO)C(=O)Nc1ncon1 + [c]1cnncn1	4.403
N-H	O=C([N]c1ncon1)C(F)(CO)Cc1cnncn1 + [H]	4.598
C-H	O=C(Nc1n[c]on1)C(F)(CO)Cc1cnncn1 + [H]	5.179
C-H	O=C(Nc1ncon1)C(F)([CH]O)Cc1cnncn1 + [H]	4.147
O-H	[O]CC(F)(Cc1cnncn1)C(=O)Nc1ncon1 + [H]	4.726
C-H	O=C(Nc1ncon1)C(F)([CH]c1cnncn1)CO + [H]	4.031
C-H	O=C(Nc1ncon1)C(F)(CO)Cc1[c]nncn1 + [H]	4.752
C-H	O=C(Nc1ncon1)C(F)(CO)Cc1cnn[c]n1 + [H]	4.797

### O=C(Nc1ncon1)Nc1nnco1

bond	radicals formed	enthalpy of homolysis (eV)
C-N	O=[C]Nc1nnco1 + [NH]c1ncon1	3.936
C-N	O=[C]Nc1ncon1 + [NH]c1nnco1	3.642
N-H	O=C([N]c1ncon1)Nc1nnco1 + [H]	4.677
C-H	O=C(Nc1n[c]on1)Nc1nnco1 + [H]	5.164
N-H	O=C([N]c1nnco1)Nc1ncon1 + [H]	4.367
C-H	O=C(Nc1ncon1)Nc1nn[c]o1 + [H]	5.302

### O=C(Nc1nn[nH]n1)c1nccc2nncnc12

bond	radicals formed	enthalpy of homolysis (eV)
C-N	O=[C]c1nccc2nncnc12 + [NH]c1nn[nH]n1	3.453
C-N	[NH]C(=O)c1nccc2nncnc12 + [c]1nn[nH]n1	5.217
C-C	O=[C]Nc1nn[nH]n1 + [c]1nccc2nncnc12	4.033
N-H	O=C([N]c1nn[nH]n1)c1nccc2nncnc12 + [H]	4.515
N-H	O=C(NC1=N[N]N=N1)c1nccc2nncnc12 + [H]	4.391
C-H	O=C(Nc1nn[nH]n1)c1n[c]cc2nncnc12 + [H]	4.752
C-H	O=C(Nc1nn[nH]n1)c1nc[c]c2nncnc12 + [H]	5.022
C-H	O=C(Nc1nn[nH]n1)c1nccc2nn[c]nc12 + [H]	4.794

### O=C(Nc1nnc(CCc2ccncc2)o1)ONc1cscn1

bond	radicals formed	enthalpy of homolysis (eV)
C-N	O=[C]ONc1cscn1 + [NH]c1nnc(CCc2ccncc2)o1	3.714
C-N	[NH]C(=O)ONc1cscn1 + [c]1nnc(CCc2ccncc2)o1	5.233
C-C	O=C(Nc1nn[c]o1)ONc1cscn1 + [CH2]Cc1ccncc1	5.192
C-C	[CH2]c1nnc(NC(=O)ONc2cscn2)o1 + [CH2]c1ccncc1	3.066
C-C	[CH2]Cc1nnc(NC(=O)ONc2cscn2)o1 + [c]1ccncc1	4.617
C-O	O=[C]Nc1nnc(CCc2ccncc2)o1 + [O]Nc1cscn1	2.875
N-O	[O]C(=O)Nc1nnc(CCc2ccncc2)o1 + [NH]c1cscn1	1.892
C-N	[NH]OC(=O)Nc1nnc(CCc2ccncc2)o1 + [c]1cscn1	4.040
N-H	O=C([N]c1nnc(CCc2ccncc2)o1)ONc1cscn1 + [H]	4.218
C-H	O=C(Nc1nnc([CH]Cc2ccncc2)o1)ONc1cscn1 + [H]	3.960
C-H	O=C(Nc1nnc(C[CH]c2ccncc2)o1)ONc1cscn1 + [H]	4.044
C-H	O=C(Nc1nnc(CCc2[c]cncc2)o1)ONc1cscn1 + [H]	4.946
C-H	O=C(Nc1nnc(CCc2c[c]ncc2)o1)ONc1cscn1 + [H]	4.673
N-H	O=C(Nc1nnc(CCc2ccncc2)o1)O[N]c1cscn1 + [H]	3.509
C-H	O=C(Nc1nnc(CCc2ccncc2)o1)ONc1[c]scn1 + [H]	5.248
C-H	O=C(Nc1nnc(CCc2ccncc2)o1)ONc1cs[c]n1 + [H]	4.892